# Bond dissociation enthalpy by substituent (calculated, isolated molecules, 298.15 K, ±2 kJ/mol)

substituent	molecule	product	bond dissociation enthalpy (kJ/mol)
isopropyl	CC(C)C(N)(C#N)CCF	CC(C)C(N)(C#N)[CH]CF + [H]	421
hydroxymethyl	N#CC(N)(CO)CCF	N#CC(N)([CH]CF)CO + [H]	427
methoxy	COC(N)(C#N)CCF	COC(N)(C#N)[CH]CF + [H]	429
H	N#CC(N)CCF	N#CC(N)[CH]CF + [H]	429
formyl	N#CC(N)(C=O)CCF	N#CC(N)([CH]CF)C=O + [H]	430
difluoromethyl	N#CC(N)(CCF)C(F)F	N#CC(N)([CH]CF)C(F)F + [H]	431